# Conformers (calculated, isolated molecules, atoms numbered as in the SMILES, hydrogens last, from a machine-learned potential, ±0.1 kcal/mol)

## CC(C)[C@]1(S)C[C@H](C[C@@H]2CCCNC2)N[C@H](P(C)C)S1

| conformer | shape | relative energy (kcal/mol) |
| --- | --- | --- |
| 1 | C1-C2-C4-S5 -60°; C2-C4-S5-H28 72°; C6-C7-C8-C9 -179°; C7-C8-C9-C10 -55°; N15-C16-P17-C18 53°; C2 on C4 equatorial; S5 on C4 axial; C8 on C7 equatorial; P17 on C16 equatorial; C8 on C9 equatorial | 0.00 |
| 2 | C1-C2-C4-S5 -62°; C2-C4-S5-H28 -75°; C6-C7-C8-C9 178°; C7-C8-C9-C10 85°; N15-C16-P17-C18 60°; C2 on C4 equatorial; S5 on C4 axial; C8 on C7 equatorial; P17 on C16 equatorial; C8 on C9 equatorial | 0.49 |
| 3 | C1-C2-C4-S5 65°; C2-C4-S5-H28 73°; C6-C7-C8-C9 151°; C7-C8-C9-C10 53°; N15-C16-P17-C18 173°; C2 on C4 equatorial; S5 on C4 axial; C8 on C7 equatorial; P17 on C16 equatorial; C8 on C9 axial | 2.26 |
| 4 | C1-C2-C4-S5 65°; C2-C4-S5-H28 72°; C6-C7-C8-C9 179°; C7-C8-C9-C10 -138°; N15-C16-P17-C18 53°; C2 on C4 equatorial; S5 on C4 axial; C8 on C7 equatorial; P17 on C16 equatorial; C8 on C9 axial | 2.76 |
| 5 | C1-C2-C4-S5 66°; C2-C4-S5-H28 72°; C6-C7-C8-C9 58°; C7-C8-C9-C10 177°; N15-C16-P17-C18 166°; C2 on C4 equatorial; S5 on C4 axial; C8 on C7 equatorial; P17 on C16 equatorial; C8 on C9 axial | 3.13 |

## CN(C)[C@H]1C[C@H](C#N)CO1

| conformer | shape | relative energy (kcal/mol) |
| --- | --- | --- |
| 1 | C1-N2-C4-C5 -59° | 0.00 |
| 2 | C1-N2-C4-C5 -68° | 0.86 |
| 3 | C1-N2-C4-C5 70° | 0.93 |
| 4 | C1-N2-C4-C5 -173° | 1.53 |
| 5 | C1-N2-C4-C5 -53° | 2.56 |

## C[C@H](CN)c1ccncc1

| conformer | shape | relative energy (kcal/mol) |
| --- | --- | --- |
| 1 | C1-C2-C3-N4 174°; C2-C3-N4-H17 66°; C1-C2-C5-C6 -124° | 0.00 |
| 2 | C1-C2-C3-N4 -64°; C2-C3-N4-H17 -72°; C1-C2-C5-C6 31° | 0.50 |
| 3 | C1-C2-C3-N4 -64°; C2-C3-N4-H17 61°; C1-C2-C5-C6 -154° | 0.84 |
| 4 | C1-C2-C3-N4 62°; C2-C3-N4-H17 167°; C1-C2-C5-C6 -124° | 0.98 |
| 5 | C1-C2-C3-N4 -54°; C2-C3-N4-H17 -163°; C1-C2-C5-C6 56° | 1.61 |

## CC(=O)c1ccc2cc(C(=O)O)oc2c1

| conformer | shape | relative energy (kcal/mol) |
| --- | --- | --- |
| 1 | C1-C2-C4-C5 180°; C8-C9-C10-O11 0°; C9-C10-O12-H22 180° | 0.00 |
| 2 | C1-C2-C4-C5 -179°; C8-C9-C10-O11 -180°; C9-C10-O12-H22 -180° | 0.00 |
| 3 | C1-C2-C4-C5 0°; C8-C9-C10-O11 0°; C9-C10-O12-H22 -180° | 0.14 |
| 4 | C1-C2-C4-C5 0°; C8-C9-C10-O11 -180°; C9-C10-O12-H22 -180° | 0.32 |
| 5 | C1-C2-C4-C5 -1°; C8-C9-C10-O11 0°; C9-C10-O12-H22 0° | 1.67 |

## CCC[C@H](O)CN(C)C

| conformer | shape | relative energy (kcal/mol) |
| --- | --- | --- |
| 1 | C1-C2-C3-C4 -179°; C2-C3-C4-O5 -62°; C3-C4-O5-H18 -156°; C3-C4-C6-N7 171°; C4-C6-N7-C8 -161°; hydrogen bond O5-H···N7 2.15 Å | 0.00 |
| 2 | C1-C2-C3-C4 -63°; C2-C3-C4-O5 -57°; C3-C4-O5-H18 -154°; C3-C4-C6-N7 170°; C4-C6-N7-C8 -163°; hydrogen bond O5-H···N7 2.15 Å | 0.36 |
| 3 | C1-C2-C3-C4 174°; C2-C3-C4-O5 -174°; C3-C4-O5-H18 -155°; C3-C4-C6-N7 169°; C4-C6-N7-C8 -162°; hydrogen bond O5-H···N7 2.13 Å | 0.71 |
| 4 | C1-C2-C3-C4 59°; C2-C3-C4-O5 180°; C3-C4-O5-H18 -154°; C3-C4-C6-N7 169°; C4-C6-N7-C8 -164°; hydrogen bond O5-H···N7 2.13 Å | 1.31 |

## CC(=O)O/N=C/CCl

| conformer | shape | relative energy (kcal/mol) |
| --- | --- | --- |
| 1 | C1-C2-O4-N5 -178°; C2-O4-N5-C6 -177°; N5-C6-C7-Cl8 121° | 0.00 |
| 2 | C1-C2-O4-N5 1°; C2-O4-N5-C6 -178°; N5-C6-C7-Cl8 -119° | 0.16 |